## Calculated proton affinities of Nc1ccc(C2CC2)s1 (gas phase, 298.15 K, from a machine-learned potential, ±0.5 kcal/mol)

| ion formed | atom | proton affinity (kcal/mol) |
| --- | --- | --- |
| [NH3+]c1ccc(C2CC2)s1 | N | 209.6 |